**Electron affinities of radicals (calculated, isolated molecules, 298.15 K, machine-learned potential, ±0.5 kcal/mol)**

{"radical": "C=CC1=N[N]N=N1", "anion": "C=Cc1nn[n-]n1", "electron_affinity_kcal_per_mol": 87.4}
{"radical": "C=Cc1nnc(C(=O)OCOc2ncon2)c([S])n1", "anion": "C=Cc1nnc(C(=O)OCOc2ncon2)c([S-])n1", "electron_affinity_kcal_per_mol": 81.4}
{"radical": "C=CC1=NN=C(Cl)[N]1", "anion": "C=Cc1nnc(Cl)[n-]1", "electron_affinity_kcal_per_mol": 80.4}
{"radical": "C=CC1=NN=C(F)[N]1", "anion": "C=Cc1nnc(F)[n-]1", "electron_affinity_kcal_per_mol": 78.5}
{"radical": "C=Cc1nnc([N]N)[nH]1", "anion": "C=Cc1nnc([N-]N)[nH]1", "electron_affinity_kcal_per_mol": 35.9}
{"radical": "C=Cc1nnc(N[NH])[nH]1", "anion": "C=Cc1nnc(N[NH-])[nH]1", "electron_affinity_kcal_per_mol": 28.5}
{"radical": "C=CC1=NN=C(NN)[N]1", "anion": "C=Cc1nnc(NN)[n-]1", "electron_affinity_kcal_per_mol": 63.9}
{"radical": "C=Cc1nnc([N]N)s1", "anion": "C=Cc1nnc([N-]N)s1", "electron_affinity_kcal_per_mol": 46.3}
{"radical": "C=Cc1nnc(N[NH])s1", "anion": "C=Cc1nnc(N[NH-])s1", "electron_affinity_kcal_per_mol": 33.0}
{"radical": "C=Cc1nncnc1[N]C(F)F", "anion": "C=Cc1nncnc1[N-]C(F)F", "electron_affinity_kcal_per_mol": 86.2}
{"radical": "C=Cc1nonc1CC(CC1[N]CCCC1O)C(=O)OC", "anion": "C=Cc1nonc1CC(CC1[N-]CCCC1O)C(=O)OC", "electron_affinity_kcal_per_mol": 43.2}
{"radical": "C=Cc1nonc1CC(CC1NCCCC1[O])C(=O)OC", "anion": "C=Cc1nonc1CC(CC1NCCCC1[O-])C(=O)OC", "electron_affinity_kcal_per_mol": 57.5}